Reaction energies, calculated (gas phase, 298.15 K, ±0.7 kcal/mol)

reaction: heat of reaction (kcal/mol)
CCCOc1cccc(CN)c1 + ClCl (chlorine) = CCCOc1ccc(Cl)c(CN)c1 + Cl (hydrogen chloride): -29.9
CNC(=O)C(N)F + C (methane) = CNC(C)=O (N-methylacetamide) + NCF: 3.0
C#Cc1cccc(SC)c1 + ClCl (chlorine) = C#Cc1cccc(SCCl)c1 + Cl (hydrogen chloride): -26.2
CC(=O)Oc1cc(Cl)nc(C(=O)O)n1 + O[N+](=O)[O-] (nitric acid) = CC(=O)Oc1nc(C(=O)O)nc(Cl)c1[N+](=O)[O-] + O (water): -16.6
COP(C)(=O)OCOC(C)=O + O (water) = CC(=O)OCO + COP(C)(=O)O: -2.0
CN=C(Br)Cc1ccc([N+](=O)[O-])cc1 + ClCl (chlorine) = O=[N+]([O-])c1ccc(CC(Br)=NCCl)cc1 + Cl (hydrogen chloride): -26.6
OC1CCOCC1 + ClCl (chlorine) = OC1CCOC(Cl)C1 + Cl (hydrogen chloride): -33.9
O=[N+]([O-])c1cc2cccc(O)c2[nH]1 + 3 [H][H] (hydrogen) = Nc1cc2cccc(O)c2[nH]1 + 2 O (water): -109.3
C=CCOCCc1ccccc1 + Cl (hydrogen chloride) = ClCCCOCCc1ccccc1: -15.3
CCCOC(=O)COC(C)=O + ClCl (chlorine) = CCCOC(=O)COC(=O)CCl + Cl (hydrogen chloride): -22.8
O=S(=O)(Nc1ccnnn1)C1CCCC1 + ClCl (chlorine) = O=S(=O)(Nc1ccnnn1)C1CCC(Cl)C1 + Cl (hydrogen chloride): -31.2
CC(=O)NCc1ccccc1N(C)C + ClCl (chlorine) = CC(=O)NC(Cl)c1ccccc1N(C)C + Cl (hydrogen chloride): -31.4